# Bond dissociation enthalpies (calculated, isolated molecules, 298.15 K, ±2 kJ/mol)

## CC(=O)CN(C)C(=O)CCO

bond: radicals formed, bond dissociation enthalpy (kJ/mol)
- C-C: C[C]=O + [CH2]N(C)C(=O)CCO, 318.5
- C-N: [CH2]C(C)=O + C[N]C(=O)CCO, 357.9
- C-C: [CH3] + CN(C[C]=O)C(=O)CCO, 358.4
- C-H: CC(=O)[CH]N(C)C(=O)CCO + [H], 359.2
- C-C: [CH2]C(=O)N(C)CC(C)=O + [CH2]O, 364.6
- C-C: CC(=O)CN(C)[C]=O + [CH2]CO, 379.2
- C-N: CC(=O)C[N]C(=O)CCO + [CH3], 381.1
- C-N: C[N]CC(C)=O + O=[C]CCO, 393.3
- C-H: [CH2]N(CC(C)=O)C(=O)CCO + [H], 394.6
- C-H: CC(=O)CN(C)C(=O)C[CH]O + [H], 398.4
- C-H: [CH2]C(=O)CN(C)C(=O)CCO + [H], 404.9
- C-H: CC(=O)CN(C)C(=O)[CH]CO + [H], 405.0
- C-O: [CH2]CC(=O)N(C)CC(C)=O + [OH], 408.5
- O-H: CC(=O)CN(C)C(=O)CC[O] + [H], 454.5

## CC(N)CCCN

- C-C: [CH2]CC(C)N + [CH2]N, 339.3
- C-C: C[CH]N + [CH2]CCN, 343.6
- C-C: [CH3] + N[CH]CCCN, 345.1
- C-N: [CH2]CCC(C)N + [NH2], 357.5
- C-N: C[CH]CCCN + [NH2], 359.4
- C-C: [CH2]C(C)N + [CH2]CN, 374.6
- C-H: C[C](N)CCCN + [H], 382.0
- C-H: CC(N)CC[CH]N + [H], 385.3
- C-H: CC(N)C[CH]CN + [H], 412.9
- N-H: CC(N)CCC[NH] + [H], 414.7
- C-H: CC(N)[CH]CCN + [H], 415.8
- N-H: CC([NH])CCCN + [H], 419.3
- C-H: [CH2]C(N)CCCN + [H], 427.9

## CS(=O)(=O)CNC(=O)CO

- C-S: C[S](=O)=O + [CH2]NC(=O)CO, 274.5
- C-S: [CH3] + O=C(CO)NC[S](=O)=O, 302.1
- C-H: CS(=O)(=O)CNC(=O)[CH]O + [H], 352.3
- C-C: CS(=O)(=O)CN[C]=O + [CH2]O, 364.4
- C-O: [CH2]C(=O)NCS(C)(=O)=O + [OH], 380.4
- C-H: CS(=O)(=O)[CH]NC(=O)CO + [H], 391.5
- C-N: [CH2]S(C)(=O)=O + [NH]C(=O)CO, 416.5
- C-N: CS(=O)(=O)C[NH] + O=[C]CO, 416.7
- C-H: [CH2]S(=O)(=O)CNC(=O)CO + [H], 436.6
- O-H: CS(=O)(=O)CNC(=O)C[O] + [H], 442.8
- N-H: CS(=O)(=O)C[N]C(=O)CO + [H], 464.9

## C1CC2NCC2O1

- C-H: [CH]1NC2CCOC12 + [H], 390.0
- N-H: C1CC2[N]CC2O1 + [H], 396.1
- C-H: [CH]1CC2NCC2O1 + [H], 399.0
- C-H: C1C[C]2NCC2O1 + [H], 416.1
- C-H: [CH]1COC2CNC12 + [H], 417.6
- C-H: C1CC2NC[C]2O1 + [H], 426.5

## N#CCCCC(Br)C1CCC1

- C-Br: N#CCCC[CH]C1CCC1 + [Br], 300.0
- C-C: [CH2]C#N + [CH2]CC(Br)C1CCC1, 351.3
- C-C: [CH2]CCC#N + Br[CH]C1CCC1, 374.3
- C-C: [CH2]CC#N + [CH2]C(Br)C1CCC1, 381.0
- C-C: N#CCCC[CH]Br + [CH]1CCC1, 381.5
- C-H: N#C[CH]CCC(Br)C1CCC1 + [H], 389.5
- C-H: N#CCCCC(Br)[C]1CCC1 + [H], 399.2
- C-H: N#CCCC[C](Br)C1CCC1 + [H], 400.3
- C-H: N#CCC[CH]C(Br)C1CCC1 + [H], 405.5
- C-H: N#CCCCC(Br)C1C[CH]C1 + [H], 419.5
- C-H: N#CC[CH]CC(Br)C1CCC1 + [H], 420.1
- C-H: N#CCCCC(Br)C1[CH]CC1 + [H], 420.3
- C-C: [C]#N + [CH2]CCC(Br)C1CCC1, 509.0